Distorted molecules: calculated positions (Å), relaxed positions (Å), forces (meV/Å, ±9) and work on the way back, half of force times distance (meV); atoms in the order of the SMILES, hydrogens last

O=C(NCl)Nc1ccc([N+](=O)[O-])cc1

atom x y z x0 y0 z0 Fx Fy Fz work
O1 1.025 -2.913 0.781 1.024 -2.871 0.758 1229 -120 -977 8
C2 0.156 -2.440 1.438 0.123 -2.422 1.430 -2627 1819 882 56
N3 -0.319 -3.151 2.531 -0.337 -3.179 2.524 40 -2201 499 29
Cl4 -1.944 -2.987 3.107 -1.943 -2.955 3.088 406 114 -260 4
N5 -0.503 -1.212 1.305 -0.459 -1.199 1.296 4825 -874 -4085 119
C6 -0.146 -0.211 0.350 -0.146 -0.213 0.353 -2030 924 530 0
C7 0.924 -0.335 -0.560 0.914 -0.322 -0.550 -503 131 311 5
C8 1.134 0.663 -1.487 1.152 0.711 -1.447 -85 1813 -269 37
C9 0.326 1.859 -1.494 0.340 1.831 -1.434 2127 -2660 -255 44
N10 0.569 2.964 -2.400 0.599 2.914 -2.384 3222 -3554 -1138 128
O11 1.545 2.773 -3.198 1.538 2.779 -3.155 -1849 1065 1170 35
O12 -0.156 3.885 -2.323 -0.140 3.888 -2.348 -1207 2724 -505 1
C13 -0.671 1.951 -0.608 -0.715 1.958 -0.543 -4592 1645 2492 188
C14 -1.043 0.958 0.336 -0.953 0.929 0.350 4996 -2123 -2489 238
H15 -0.127 -4.159 2.341 -0.172 -4.162 2.353 -291 1154 470 8
H16 -1.186 -0.960 1.886 -1.221 -0.992 1.918 -3033 701 2845 87
H17 1.583 -1.193 -0.527 1.536 -1.200 -0.547 -203 100 -7 4
H18 1.987 0.613 -2.152 1.964 0.652 -2.154 -200 -50 -52 1
H19 -1.365 2.860 -0.627 -1.328 2.845 -0.559 1325 -1237 -84 31
H20 -1.770 0.974 1.072 -1.773 1.010 1.052 -1549 629 924 4

Sum of the work: 1029 meV. Energy above the relaxed shape: 1040 meV

O=C(/C=C(\O)C1CC1)C[SiH3]

atom x y z x0 y0 z0 Fx Fy Fz work
O1 1.041 -2.265 0.648 1.041 -2.265 0.648 -3 -13 0 0
C2 0.588 -1.166 1.015 0.588 -1.166 1.015 -10 44 -46 0
C3 0.414 -0.069 0.100 0.414 -0.069 0.100 -50 -60 100 0
C4 0.739 -0.213 -1.220 0.739 -0.213 -1.220 650 -111 -2 0
O5 1.228 -1.344 -1.698 1.228 -1.344 -1.698 -1 -33 17 0
C6 0.585 0.835 -2.242 0.585 0.835 -2.242 1610 -1859 888 0
C7 -0.506 1.719 -1.987 -0.597 1.776 -2.174 -4049 2526 -8473 1048
C8 0.769 2.287 -1.866 0.769 2.287 -1.866 2409 922 1719 0
C9 0.159 -0.982 2.439 0.159 -0.982 2.439 7 5 -9 0
Si10 -1.673 -1.368 2.641 -1.673 -1.368 2.641 -5 3 -4 0
H11 0.018 0.867 0.461 0.018 0.867 0.461 10 -37 10 0
H12 1.276 -1.966 -0.917 1.276 -1.966 -0.917 -9 -30 12 0
H13 0.920 0.528 -3.221 0.920 0.528 -3.221 -398 57 -76 0
H14 -1.282 1.625 -1.354 -1.282 1.625 -1.354 -1766 -512 2690 0
H15 -1.051 2.056 -3.112 -1.051 2.056 -3.112 1314 -942 3211 0
H16 1.018 2.490 -0.836 1.018 2.490 -0.836 672 -46 22 0
H17 1.255 2.919 -2.592 1.255 2.919 -2.592 -395 99 -76 0
H18 0.728 -1.664 3.068 0.728 -1.664 3.068 8 -10 10 0
H19 0.330 0.044 2.768 0.330 0.044 2.768 -1 -3 5 0
H20 -2.473 -0.379 1.892 -2.473 -0.379 1.892 3 -3 2 0
H21 -1.960 -2.719 2.129 -1.960 -2.719 2.129 0 2 2 0
H22 -2.030 -1.291 4.071 -2.030 -1.291 4.071 0 3 -3 0

Sum of the work: 1048 meV. Energy above the relaxed shape: 1192 meV